# Reaction enthalpies from bond strengths (computed, gas phase, 298.15 K, bond dissociation enthalpies in kJ/mol, from a machine-learned potential, ±2 kJ/mol)

C=CC1CN(Br)CCO1 + C (methane) → CBr (bromomethane) + C=CC1CNCCO1; broken Br-N in C=CC1CN(Br)CCO1 200.9, C-H in C (methane) 438.0; formed Br-C in CBr (bromomethane) 293.5, N-H in C=CC1CNCCO1 396.3; ΔH 638.9 - 689.8 = -50.9 kJ/mol